# Calculated reaction energies (gas phase, 298.15 K, ±0.04 eV)

reaction,heat of reaction (eV),Gibbs energy of reaction (eV)
NC(=O)c1ccc2cccc(F)c2c1 + C (methane) → Cc1ccc2cccc(F)c2c1 + NC=O (formamide),0.344,0.218
NC(=O)c1ccc2cccc(F)c2c1 + ClCl (chlorine) → NC(=O)c1cc(Cl)c2cccc(F)c2c1 + Cl (hydrogen chloride),-1.239,-1.215
NC(=O)c1ccc2cccc(F)c2c1 + O[N+](=O)[O-] (nitric acid) → NC(=O)c1cc([N+](=O)[O-])c2cccc(F)c2c1 + O (water),-1.094,-1.035
NC(=O)c1ccc2cccc(F)c2c1 + O (water) → N (ammonia) + O=C(O)c1ccc2cccc(F)c2c1,0.006,0.013
NC(=O)c1ccc2cccc(N)c2c1 + O (water) → N (ammonia) + Nc1cccc2ccc(C(=O)O)cc12,-0.005,-0.001
NC(=O)c1ccc2cccc(N)c2c1 + O[N+](=O)[O-] (nitric acid) → NC(=O)c1ccc2c([N+](=O)[O-])ccc(N)c2c1 + O (water),-1.225,-1.165
NC(=O)c1ccc2cccc(N)c2c1 + ClCl (chlorine) → NC(=O)c1ccc2cccc(N)c2c1Cl + Cl (hydrogen chloride),-0.879,-0.862
NC(=O)c1ccc2cccc(N)c2c1 + O[N+](=O)[O-] (nitric acid) → NC(=O)c1ccc2cc([N+](=O)[O-])cc(N)c2c1 + O (water),-1.337,-1.274
NC(=O)c1ccc2cccc(O)c2c1 + ClCl (chlorine) → NC(=O)c1ccc2cc(Cl)cc(O)c2c1 + Cl (hydrogen chloride),-1.265,-1.242
NC(=O)c1ccc2cccc(O)c2c1 + O (water) → N (ammonia) + O=C(O)c1ccc2cccc(O)c2c1,0.006,0.014
NC(=O)c1ccc2cccc(O)c2c1 + O[N+](=O)[O-] (nitric acid) → NC(=O)c1ccc2cccc(O)c2c1[N+](=O)[O-] + O (water),-0.900,-0.828
NC(=O)c1ccc2cccc(O)c2c1 + C (methane) → Cc1ccc2cccc(O)c2c1 + NC=O (formamide),0.369,0.244
NC(=O)c1ccc2cccc(S)c2c1 + O[N+](=O)[O-] (nitric acid) → NC(=O)c1ccc2ccc([N+](=O)[O-])c(S)c2c1 + O (water),-1.163,-1.086
NC(=O)c1ccc2cccc(S)c2c1 + ClCl (chlorine) → NC(=O)c1cc2c(S)cccc2cc1Cl + Cl (hydrogen chloride),-1.130,-1.101
NC(=O)c1ccc2cccc(S)c2c1 + C (methane) → Cc1ccc2cccc(S)c2c1 + NC=O (formamide),0.356,0.230
NC(=O)c1ccc2cccc(S)c2c1 + O (water) → N (ammonia) + O=C(O)c1ccc2cccc(S)c2c1,0.010,0.016
NC(=O)c1cccc2ccc(C(=O)O)cc12 → NC(=O)c1cccc2ccccc12 (1-carbamoylnaphthalene) + O=C=O (carbon dioxide),-0.177,-0.641
NC(=O)c1cccc2ccc(C(=O)O)cc12 + ClCl (chlorine) → NC(=O)c1c(Cl)ccc2ccc(C(=O)O)cc12 + Cl (hydrogen chloride),-1.184,-1.165
NC(=O)c1cccc2ccc(C(=O)O)cc12 + O[N+](=O)[O-] (nitric acid) → NC(=O)c1cc([N+](=O)[O-])cc2ccc(C(=O)O)cc12 + O (water),-1.276,-1.215
NC(=O)c1cccc2ccc(C(=O)O)cc12 + CO (methanol) → COC(=O)c1ccc2cccc(C(N)=O)c2c1 + O (water),-0.218,-0.163
NC(=O)c1cccc2ccc(C3CC3)cc12 + [H][H] (hydrogen) → CC(C)c1ccc2cccc(C(N)=O)c2c1,-1.585,-1.245
NC(=O)c1cccc2ccc(C3CC3)cc12 + O[N+](=O)[O-] (nitric acid) → NC(=O)c1cc([N+](=O)[O-])cc2ccc(C3CC3)cc12 + O (water),-1.339,-1.279
NC(=O)c1cccc2ccc(C3CC3)cc12 + O (water) → N (ammonia) + O=C(O)c1cccc2ccc(C3CC3)cc12,0.027,0.037
NC(=O)c1cccc2ccc(C3CC3)cc12 + ClCl (chlorine) → NC(=O)c1cc(Cl)cc2ccc(C3CC3)cc12 + Cl (hydrogen chloride),-1.267,-1.245
NC(=O)c1cccc2ccc(CO)cc12 + C (methane) → CO (methanol) + Cc1ccc2cccc(C(N)=O)c2c1,0.214,0.117
NC(=O)c1cccc2ccc(CO)cc12 + C (methane) → Cc1cccc2ccc(CO)cc12 + NC=O (formamide),0.290,0.181
NC(=O)c1cccc2ccc(CO)cc12 + ClCl (chlorine) → NC(=O)c1cc(Cl)cc2ccc(CO)cc12 + Cl (hydrogen chloride),-1.260,-1.238
NC(=O)c1cccc2ccc(CO)cc12 + O[N+](=O)[O-] (nitric acid) → NC(=O)c1c([N+](=O)[O-])ccc2ccc(CO)cc12 + O (water),-1.131,-1.059
NC(=O)c1cccc2ccc(F)cc12 + C (methane) → Cc1cccc2ccc(F)cc12 + NC=O (formamide),0.271,0.162
NC(=O)c1cccc2ccc(F)cc12 + ClCl (chlorine) → NC(=O)c1ccc(Cl)c2ccc(F)cc12 + Cl (hydrogen chloride),-1.250,-1.227
NC(=O)c1cccc2ccc(F)cc12 + O[N+](=O)[O-] (nitric acid) → NC(=O)c1ccc([N+](=O)[O-])c2ccc(F)cc12 + O (water),-1.101,-1.044
NC(=O)c1cccc2ccc(F)cc12 + O (water) → N (ammonia) + O=C(O)c1cccc2ccc(F)cc12,0.025,0.035
NC(=O)c1cccc2ccc(O)cc12 + C (methane) → Cc1cccc2ccc(O)cc12 + NC=O (formamide),0.315,0.204
NC(=O)c1cccc2ccc(O)cc12 + ClCl (chlorine) → NC(=O)c1cccc2cc(Cl)c(O)cc12 + Cl (hydrogen chloride),-1.258,-1.234
NC(=O)c1cccc2ccc(O)cc12 + O (water) → N (ammonia) + O=C(O)c1cccc2ccc(O)cc12,0.018,0.028
NC(=O)c1cccc2ccc(O)cc12 + O[N+](=O)[O-] (nitric acid) → NC(=O)c1cccc2cc([N+](=O)[O-])c(O)cc12 + O (water),-1.327,-1.248
NC(=O)c1cccc2ccc(S)cc12 + ClCl (chlorine) → NC(=O)c1cc(Cl)cc2ccc(S)cc12 + Cl (hydrogen chloride),-1.256,-1.235
NC(=O)c1cccc2ccc(S)cc12 + C (methane) → Cc1cccc2ccc(S)cc12 + NC=O (formamide),0.291,0.178
NC(=O)c1cccc2ccc(S)cc12 + O[N+](=O)[O-] (nitric acid) → NC(=O)c1cccc2cc([N+](=O)[O-])c(S)cc12 + O (water),-1.126,-1.051
NC(=O)c1cccc2ccc(S)cc12 + ClCl (chlorine) → NC(=O)c1cccc2c(Cl)cc(S)cc12 + Cl (hydrogen chloride),-1.242,-1.218
NC(=O)c1cccc2ccc([N+](=O)[O-])cc12 + O (water) → N (ammonia) + O=C(O)c1cccc2ccc([N+](=O)[O-])cc12,0.041,0.052
NC(=O)c1cccc2ccc([N+](=O)[O-])cc12 + O[N+](=O)[O-] (nitric acid) → NC(=O)c1cc([N+](=O)[O-])cc2ccc([N+](=O)[O-])cc12 + O (water),-1.241,-1.180
NC(=O)c1cccc2ccc([N+](=O)[O-])cc12 + O[N+](=O)[O-] (nitric acid) → NC(=O)c1cccc2cc([N+](=O)[O-])c([N+](=O)[O-])cc12 + O (water),-0.859,-0.789
NC(=O)c1cccc2ccc([N+](=O)[O-])cc12 + 3 [H][H] (hydrogen) → NC(=O)c1cccc2ccc(N)cc12 + 2 O (water),-4.804,-4.663
NCc1ccc2cccc(C(F)(F)F)c2c1 + ClCl (chlorine) → NCc1cc2c(C(F)(F)F)cccc2cc1Cl + Cl (hydrogen chloride),-1.276,-1.237
NCc1ccc2cccc(C(F)(F)F)c2c1 + C (methane) → CN (methylamine) + Cc1ccc2cccc(C(F)(F)F)c2c1,0.180,0.083
NCc1ccc2cccc(C(F)(F)F)c2c1 + O[N+](=O)[O-] (nitric acid) → NCc1ccc2c([N+](=O)[O-])ccc(C(F)(F)F)c2c1 + O (water),-1.091,-1.030
NCc1ccc2cccc(C(F)(F)F)c2c1 + C (methane) → Cc1cccc2ccc(CN)cc12 + FC(F)F (fluoroform),0.200,0.115